Conformers, computed (gas phase, atoms numbered as in the SMILES, hydrogens last, machine-learned potential, ±0.004 eV):

**O=C(Nc1nn[nH]n1)N[C@]1(C(=O)N[C@@H]2CCCOCC2)CS1**

{"conformer": "1", "shape": "O1-C2-N3-C4 175°; C2-N3-C4-N5 4°; O1-C2-N9-C10 -9°; C2-N9-C10-C11 -56°; N9-C10-C11-O12 -36°; hydrogen bond N9-H···N5 1.97 Å; hydrogen bond N13-H···O18 2.29 Å", "relative_energy_ev": 0.000}
{"conformer": "2", "shape": "O1-C2-N3-C4 -168°; C2-N3-C4-N5 -11°; O1-C2-N9-C10 22°; C2-N9-C10-C11 78°; N9-C10-C11-O12 -15°; hydrogen bond N9-H···N5 1.96 Å", "relative_energy_ev": 0.011}
{"conformer": "3", "shape": "O1-C2-N3-C4 175°; C2-N3-C4-N5 5°; O1-C2-N9-C10 -10°; C2-N9-C10-C11 -57°; N9-C10-C11-O12 -36°; hydrogen bond N9-H···N5 1.98 Å", "relative_energy_ev": 0.015}
{"conformer": "4", "shape": "O1-C2-N3-C4 176°; C2-N3-C4-N5 -175°; O1-C2-N9-C10 -2°; C2-N9-C10-C11 170°; N9-C10-C11-O12 -12°; hydrogen bond N9-H···N8 2.01 Å", "relative_energy_ev": 0.148}
{"conformer": "5", "shape": "O1-C2-N3-C4 176°; C2-N3-C4-N5 3°; O1-C2-N9-C10 -9°; C2-N9-C10-C11 -58°; N9-C10-C11-O12 -34°; hydrogen bond N9-H···N5 1.97 Å", "relative_energy_ev": 0.200}

**O=C(Nc1nn[nH]n1)Nc1cnnc2c1CCCC2**

{"conformer": "1", "shape": "O1-C2-N3-C4 -180°; C2-N3-C4-N5 -1°; O1-C2-N9-C10 0°; C2-N9-C10-C11 3°; hydrogen bond N9-H···N5 1.92 Å", "relative_energy_ev": 0.000}
{"conformer": "2", "shape": "O1-C2-N3-C4 180°; C2-N3-C4-N5 180°; O1-C2-N9-C10 0°; C2-N9-C10-C11 2°; hydrogen bond N9-H···N8 1.96 Å", "relative_energy_ev": 0.054}
{"conformer": "3", "shape": "O1-C2-N3-C4 175°; C2-N3-C4-N5 -1°; O1-C2-N9-C10 -6°; C2-N9-C10-C11 -124°; hydrogen bond N9-H···N5 1.95 Å", "relative_energy_ev": 0.072}
{"conformer": "4", "shape": "O1-C2-N3-C4 -174°; C2-N3-C4-N5 178°; O1-C2-N9-C10 7°; C2-N9-C10-C11 123°; hydrogen bond N9-H···N8 1.98 Å", "relative_energy_ev": 0.103}
{"conformer": "5", "shape": "O1-C2-N3-C4 179°; C2-N3-C4-N5 2°; O1-C2-N9-C10 -1°; C2-N9-C10-C11 2°; hydrogen bond N9-H···N5 1.92 Å", "relative_energy_ev": 0.154}